Reaction energies, computed (isolated molecules, 298.15 K, ±0.03 eV):

reaction	heat of reaction (eV)	Gibbs energy of reaction (eV)	log10 K
C#CC1CC1S(C)(=O)=O + [H][H] = C#CCC(C)S(C)(=O)=O	-1.550	-1.208	20.4
FC1CCN(F)CC1 + ClCl = FC1CCN(F)CC1Cl + Cl	-1.219	-1.192	20.1
O=Cc1nonc1O + C#N = N#CC(O)c1nonc1O	-0.370	0.077	-1.3